Starfish cut from diamond, C24H30, heated, 1.5 ps at each temperature, calculated

| temperature (K) | bonds left from before heating | pieces | outcome |
| --- | --- | --- | --- |
| 300 | 100% | 1 | holds its shape |
| 700 | 100% | 1 | holds its shape |
| 1100 | 100% | 1 | holds its shape |
| 1600 | 100% | 1 | holds its shape |
| 2200 | 100% | 1 | holds its shape |

Relaxed (Å):
C (-2.63, -4.53, -1.10); C (-2.61, -0.79, -0.83); C (-1.78, -5.45, -0.23); C (-1.75, -3.50, -1.81); C (-1.79, -1.72, 0.06); C (-1.69, 0.11, -1.64); C (-0.94, -4.64, 0.75); C (-0.93, -2.64, -0.84); C (-0.57, -0.58, -2.45); C (-0.86, -0.92, 1.03); C (-0.84, 0.91, -0.68); C (-0.08, -3.59, 0.04); C (0.03, -1.74, -1.62); C (-0.06, -1.88, 1.90); C (0.04, -0.02, 0.18); C (0.22, 1.62, -1.48); C (0.80, -2.78, 1.01); C (0.96, -0.97, -0.69); C (0.60, 0.48, -2.48); C (0.94, 1.05, 0.80); C (1.76, -1.91, 0.20); C (1.77, -0.16, -1.71); C (1.41, 1.80, -0.48); C (2.54, 1.00, -1.12); H (-3.18, -5.12, -1.84); H (-3.38, -4.03, -0.49); H (-3.28, -1.37, -1.47); H (-3.25, -0.16, -0.21); H (-1.11, -6.03, -0.88); H (-2.40, -6.16, 0.30); H (-1.04, -4.03, -2.44); H (-2.35, -2.88, -2.47); H (-2.47, -2.32, 0.67); H (-2.27, 0.78, -2.29); H (-1.60, -4.17, 1.48); H (-0.28, -5.31, 1.32); H (-0.89, -0.89, -3.44); H (-1.50, -0.28, 1.66); H (-1.43, 1.55, -0.02); H (0.59, -4.13, -0.64); H (0.64, -2.37, -2.27); H (0.58, -1.31, 2.58); H (-0.73, -2.47, 2.52); H (-0.10, 2.54, -1.97); H (1.37, -3.48, 1.63); H (0.86, 0.83, -3.48); H (0.35, 1.70, 1.46); H (1.78, 0.67, 1.38); H (2.42, -1.36, 0.87); H (2.39, -2.53, -0.43); H (2.38, -0.84, -2.31); H (1.66, 2.84, -0.28); H (3.31, 0.70, -0.40); H (3.03, 1.57, -1.91)